# Computed reaction energies (isolated molecules, 298.15 K, from a machine-learned potential, ±0.03 eV)

{"reaction": "c1ccc(N2CCC(C3CC3)C2)cc1 + nitric acid, O[N+](=O)[O-] → O=[N+]([O-])c1ccc(N2CCC(C3CC3)C2)cc1 + water, O", "reaction_enthalpy_ev": -1.478, "gibbs_energy_of_reaction_ev": -1.396}
{"reaction": "c1ccc(N2CCC(C3CC3)C2)cc1 + chlorine, ClCl → ClC1CN(c2ccccc2)CC1C1CC1 + hydrogen chloride, Cl", "reaction_enthalpy_ev": -1.326, "gibbs_energy_of_reaction_ev": -1.279}
{"reaction": "c1ccc(N2CCC(C3CC3)C2)cc1 + chlorine, ClCl → Clc1cccc(N2CCC(C3CC3)C2)c1 + hydrogen chloride, Cl", "reaction_enthalpy_ev": -1.319, "gibbs_energy_of_reaction_ev": -1.292}
{"reaction": "c1ccc(N2CCC(C3CC3)C2)cc1 + chlorine, ClCl → ClC1(C2CCN(c3ccccc3)C2)CC1 + hydrogen chloride, Cl", "reaction_enthalpy_ev": -1.295, "gibbs_energy_of_reaction_ev": -1.251}
{"reaction": "c1ccc(N2CCCC2)cc1 + chlorine, ClCl → ClC1CCCN1c1ccccc1 + hydrogen chloride, Cl", "reaction_enthalpy_ev": -1.557, "gibbs_energy_of_reaction_ev": -1.519}
{"reaction": "c1ccc(N2CCCC2)cc1 + chlorine, ClCl → ClC1CCN(c2ccccc2)C1 + hydrogen chloride, Cl", "reaction_enthalpy_ev": -1.323, "gibbs_energy_of_reaction_ev": -1.283}
{"reaction": "c1ccc(N2CCCC2)cc1 + chlorine, ClCl → Clc1ccccc1N1CCCC1 + hydrogen chloride, Cl", "reaction_enthalpy_ev": -1.118, "gibbs_energy_of_reaction_ev": -1.072}
{"reaction": "c1ccc(N2CCCC2)cc1 + nitric acid, O[N+](=O)[O-] → O=[N+]([O-])c1ccc(N2CCCC2)cc1 + water, O", "reaction_enthalpy_ev": -1.472, "gibbs_energy_of_reaction_ev": -1.387}
{"reaction": "C#CC(N)C(=O)NC + hydrogen, [H][H] → C=CC(N)C(=O)NC", "reaction_enthalpy_ev": -1.882, "gibbs_energy_of_reaction_ev": -1.482}
{"reaction": "C#CC(N)C(=O)NC + chlorine, ClCl → C#CC(N)(Cl)C(=O)NC + hydrogen chloride, Cl", "reaction_enthalpy_ev": -1.336, "gibbs_energy_of_reaction_ev": -1.304}
{"reaction": "C#CC(N)C(=O)NC + methane, C → propyne, C#CC + CNC(=O)CN", "reaction_enthalpy_ev": 0.027, "gibbs_energy_of_reaction_ev": -0.034}
{"reaction": "C#CC(N)C(=O)NC + methane, C → acetylene, C#C + CNC(=O)C(C)N", "reaction_enthalpy_ev": 0.114, "gibbs_energy_of_reaction_ev": 0.121}